Calculated reaction enthalpies from bond strengths (isolated molecules, 298.15 K, bond dissociation enthalpies in kJ/mol, from a machine-learned potential, ±2 kJ/mol)

C#CCCC(=O)Br + N (ammonia) → C#CCN (aminomethylacetylene) + CC(=O)Br; broken C-C in C#CCCC(=O)Br 310.9, N-H in N (ammonia) 448.6; formed C-N in C#CCN (aminomethylacetylene) 308.8, C-H in CC(=O)Br 409.6; ΔH 759.5 - 718.4 = 41.1 kJ/mol

CC(C)CC(N)CN + OO (hydrogen peroxide) → NCO + CC(C)CC(N)O; broken C-C in CC(C)CC(N)CN 317.3, O-O in OO (hydrogen peroxide) 209.5; formed C-O in NCO 386.6, C-O in CC(C)CC(N)O 392.3; ΔH 526.8 - 778.9 = -252.1 kJ/mol

NCCC(O)CCN + O (water) → NCCC(O)C(O)CN + [H][H] (hydrogen); broken C-H in NCCC(O)CCN 418.9, O-H in O (water) 496.4; formed C-O in NCCC(O)C(O)CN 415.8, H-H in [H][H] (hydrogen) 435.4; ΔH 915.3 - 851.2 = 64.1 kJ/mol